Relaxed molecules: calculated positions (Å); atoms in the order of the SMILES, hydrogens last

Positions:
C1 1.081 -0.837 -1.708
C2 0.138 -1.257 -0.584
C3 0.119 -2.781 -0.483
C4 -1.274 -0.755 -0.886
C5 0.644 -0.716 0.773
C6 0.680 0.788 0.850
O7 1.638 1.415 0.435
C8 -0.496 1.493 1.495
C9 -0.720 2.904 0.980
O10 0.368 3.722 1.080
F11 -1.110 2.781 -0.358
H12 1.110 0.245 -1.827
H13 0.748 -1.274 -2.650
H14 2.097 -1.179 -1.513
H15 -0.550 -3.112 0.313
H16 1.116 -3.171 -0.275
H17 -0.228 -3.217 -1.421
H18 -1.636 -1.210 -1.809
H19 -1.302 0.327 -1.018
H20 -1.968 -1.027 -0.088
H21 0.002 -1.104 1.568
H22 1.660 -1.077 0.934
H23 -1.404 0.908 1.362
H24 -0.292 1.537 2.568
H25 -1.550 3.388 1.490
H26 1.129 3.206 0.774

Bonds of each atom but hydrogen, with their lengths:
C1: C2 1.526, H12 1.089, H13 1.091, H14 1.090
C2: C1 1.526, C3 1.527, C4 1.529, C5 1.546
C3: C2 1.527, H15 1.091, H16 1.091, H17 1.091
C4: C2 1.529, H18 1.091, H19 1.090, H20 1.092
C5: C2 1.546, C6 1.506, H21 1.093, H22 1.090
C6: C5 1.506, O7 1.218, C8 1.515
O7: C6 1.218
C8: C6 1.515, C9 1.519, H23 1.088, H24 1.093
C9: C8 1.519, O10 1.365, F11 1.399, H25 1.088
O10: C9 1.365, H26 0.969
F11: C9 1.399

Double bond: C6=O7

SMILES: CC(C)(C)CC(=O)C[C@@H](O)F

Positions:
C1 0.768 2.377 0.147
O2 0.529 1.224 0.954
N3 -0.816 0.843 0.799
C4 -1.010 -0.463 0.348
O5 -2.084 -1.007 0.475
N6 0.072 -0.994 -0.299
C7 0.023 -2.301 -0.810
F8 0.817 -3.132 -0.087
F9 0.525 -2.323 -2.068
H10 0.572 2.157 -0.901
H11 1.816 2.621 0.293
H12 0.142 3.206 0.470
H13 -1.325 1.012 1.657
H14 0.965 -0.547 -0.177
H15 -0.995 -2.672 -0.804

Bonds of each atom but hydrogen, with their lengths:
C1: O2 1.428, H10 1.089, H11 1.086, H12 1.088
O2: C1 1.428, N3 1.406
N3: O2 1.406, C4 1.395, H13 1.012
C4: N3 1.395, O5 1.211, N6 1.368
O5: C4 1.211
N6: C4 1.368, C7 1.404, H14 1.006
C7: N6 1.404, F8 1.358, F9 1.355, H15 1.084
F8: C7 1.358
F9: C7 1.355

Double bond: C4=O5

SMILES: CONC(=O)NC(F)F

Positions:
C1 1.510 -0.625 2.487
O2 1.309 0.190 1.325
C3 1.125 -0.501 0.200
O4 1.309 -1.689 0.097
C5 0.666 0.360 -0.952
C6 0.835 1.889 -0.772
C7 -0.637 1.989 -0.320
C8 -0.876 0.619 -0.979
S9 -2.052 -0.451 -0.134
C10 -1.733 -1.935 -1.095
O11 -1.528 -0.690 1.235
H12 0.616 -1.220 2.657
H13 2.370 -1.274 2.350
H14 1.675 0.069 3.303
H15 1.065 -0.085 -1.858
H16 0.995 2.366 -1.737
H17 1.594 2.211 -0.068
H18 -1.233 2.824 -0.680
H19 -0.719 1.906 0.762
H20 -1.228 0.713 -2.008
H21 -1.984 -1.739 -2.137
H22 -0.691 -2.224 -0.978
H23 -2.387 -2.707 -0.698

Bonds of each atom but hydrogen, with their lengths:
C1: O2 1.433, H12 1.087, H13 1.086, H14 1.084
O2: C1 1.433, C3 1.333
C3: O2 1.333, O4 1.207, C5 1.510
O4: C3 1.207
C5: C3 1.510, C6 1.549, C8 1.564, H15 1.085
C6: C5 1.549, C7 1.543, H16 1.088, H17 1.084
C7: C6 1.543, C8 1.539, H18 1.087, H19 1.088
C8: C5 1.564, C7 1.539, S9 1.801, H20 1.092
S9: C8 1.801, C10 1.797, O11 1.485
C10: S9 1.797, H21 1.090, H22 1.088, H23 1.087
O11: S9 1.485

Double bonds: C3=O4, S9=O11

SMILES: COC(=O)[C@@H]1CC[C@@H]1[S@@](C)=O